Computed tautomeric equilibria (gas phase, 298.15 K, machine-learned potential, ±0.4 kcal/mol)

tautomer A: tautomer B | ΔH (A to B) (kcal/mol) | ΔG (A to B) (kcal/mol)
COC(O)=CNCCl: COC(=O)CNCCl | -25.8 | -25.7
COC(O)=CNCF: COC(=O)CNCF | -24.0 | -23.8
COC(O)=CNCN: COC(=O)CNCN | -23.0 | -24.1
COC(=O)CNCN=C(C)O: COC(=O)CNCNC(C)=O | -12.9 | -13.5
COC(O)=CNCNC(C)=O: COC(=O)CNCNC(C)=O | -24.3 | -23.8
C=C(O)NCNCC(=O)OC: COC(=O)CNCNC(C)=O | -24.2 | -25.9
C=C(O)NCNC=C(O)OC: COC(=O)CNCNC(C)=O | -49.3 | -50.8
COC(O)=CNCc1ccccc1: COC(=O)CNCc1ccccc1 | -26.2 | -25.9
C=C(O)CNCOC: COCNCC(C)=O | -10.4 | -11.3
COCNC=C(C)O: COCNCC(C)=O | -7.0 | -8.0
COCNC=CO: COCNCC=O | -5.9 | -5.9
C=C(O)NCNCOC: COCNCNC(C)=O | -26.2 | -27.4
COCNCN=C(C)O: COCNCNC(C)=O | -12.7 | -13.6
CS(=O)(=O)CNC=C(O)O: CS(=O)(=O)CNCC(=O)O | -22.2 | -21.8
CS(=O)(=O)CNC=C(N)O: CS(=O)(=O)CNCC(N)=O | -20.7 | -20.5
CS(=O)(=O)CNCC(=N)O: CS(=O)(=O)CNCC(N)=O | -14.4 | -13.8
CS(=O)(=O)CNC=CO: CS(=O)(=O)CNCC=O | -6.6 | -6.5
CSCNC=C(C)O: CSCNCC(C)=O | -9.9 | -10.4
C=C(O)CNCSC: CSCNCC(C)=O | -11.1 | -11.9